Tautomeric equilibria, calculated (gas phase, 298.15 K, ±0.02 eV):

| tautomer A | tautomer B | ΔH (A to B) (eV) | ΔG (A to B) (eV) |
| --- | --- | --- | --- |
| N#CCNC(=O)OCC(N)=O | N#CCN=C(O)OCC(=N)O | 1.296 | 1.293 |
| N#CCNC(=O)OCC(N)=O | N#CCN=C(O)OCC(N)=O | 0.759 | 0.758 |
| N#CCNC(=O)OCC(N)=O | N#CCN=C(O)OC=C(N)O | 1.761 | 1.779 |
| N#CCNC(=O)OCC(N)=O | N#CCNC(=O)OC=C(N)O | 1.092 | 1.061 |
| O=C1OC(Br)CC1Cl | OC1=C(Cl)CC(Br)O1 | 0.945 | 0.932 |
| COCCNC(C)=O | C=C(O)NCCOC | 1.064 | 1.103 |
| COCCNC(C)=O | COCCN=C(C)O | 0.522 | 0.573 |
| COC(=O)c1ccc2cc[nH]c2c1 | COC(=O)C1C=CC2=CC=NC2=C1 | 1.580 | 1.560 |
| COC(=O)c1ccc2cc[nH]c2c1 | COC(O)=c1ccc2c(c1)N=CC=2 | 1.913 | 1.900 |
| COC(=O)c1ccc2cc[nH]c2c1 | COC(=O)c1ccc2c(c1)N=CC2 | 0.437 | 0.433 |